Reaction energies, calculated (gas phase, 298.15 K, from a machine-learned potential, ±0.03 eV)

reaction	heat of reaction (eV)
C=C(C)C(=C)C1CC1 + Br (hydrogen bromide) = C=C(C)C(C)(Br)C1CC1	-0.651
C=C(C)C(=C)C1CC1 + [H][H] (hydrogen) = C=C(C)C(C)C1CC1	-1.119
C=C(C)C(=C[Si](C)(C)C)C1CC1 + C=CC=C (1,3-butadiene) = C=C(C)C1(C2CC2)CC=CCC1[Si](C)(C)C	-1.336
C=C(C)C(=C[Si](C)(C)C)C1CC1 + Br (hydrogen bromide) = CC(C)(Br)C(=C[Si](C)(C)C)C1CC1	-0.612